Calculated positions (Å) and forces (eV/Å, ±0.009), distorted molecules. Atoms in the order of the SMILES, hydrogens last

# CN(CC=O)[N+](=O)[O-]

Energy above the relaxed shape: 5.229 eV

atom  x (Å)   y (Å)   z (Å)   Fx (eV/Å)  Fy (eV/Å)  Fz (eV/Å)
C1    -0.863  -0.285  1.361   0.756      -3.082     -0.939
N2    0.064   0.459   0.606   -9.968     6.556      2.095
C3    1.082   0.135   -0.032  7.516      -2.449     -5.028
C4    0.896   -0.923  -1.221  3.937      -2.337     0.636
O5    -0.027  -1.639  -1.544  0.183      1.798      0.562
N6    -1.069  1.245   -0.469  23.600     -1.983     -4.792
O7    -2.049  1.414   -0.219  -22.310    2.348      6.383
O8    -0.392  1.775   -1.329  0.730      0.107      -1.679
H9    -1.594  0.443   1.868   1.354      -1.769     -0.208
H10   -1.380  -1.092  0.625   0.558      1.706      1.970
H11   -0.014  -0.874  1.858   -2.244     0.250      1.146
H12   1.894   0.945   -0.387  -2.232     -1.164     0.367
H13   1.694   -0.264  0.799   0.520      -1.115     -0.639
H14   2.049   -1.291  -1.557  -2.400     1.137      0.126

# Cc1ccc(/C=C\[C@H](O)C(F)(F)F)cc1

Energy above the relaxed shape: 5.954 eV

atom  x (Å)   y (Å)   z (Å)   Fx (eV/Å)  Fy (eV/Å)  Fz (eV/Å)
C1    3.298   0.826   -2.504  -1.818     -6.667     -0.864
C2    2.248   0.716   -1.488  2.992      1.306      0.263
C3    0.968   0.625   -1.754  -2.251     -1.408     -1.614
C4    0.028   0.513   -0.752  0.919      1.888      1.993
C5    0.462   0.838   0.624   -3.531     -2.820     -4.317
C6    -0.529  0.663   1.694   1.262      1.345      -0.236
C7    -1.645  -0.044  1.769   -1.057     -1.989     -1.907
C8    -2.306  -1.001  0.711   9.083      7.314      -4.442
O9    -3.033  -0.273  -0.245  -3.277     3.011      2.789
C10   -2.964  -2.023  1.154   -7.301     -9.453     9.979
F11   -4.067  -1.651  1.975   0.944      0.385      -1.721
F12   -3.445  -2.975  0.399   1.069      0.634      -0.349
F13   -2.265  -2.794  2.416   -0.440     1.752      -3.850
C14   1.835   0.903   0.781   -8.114     -0.105     11.367
C15   2.588   0.793   -0.169  11.931     0.740      -4.554
H16   2.947   0.600   -3.515  -0.291     0.020      0.146
H17   3.803   1.637   -2.574  3.022      5.620      0.104
H18   4.025   0.017   -2.289  -0.110     0.410      -0.158
H19   0.793   0.423   -2.796  -1.000     0.202      -0.264
H20   -0.960  0.421   -1.116  -1.130     -0.151     0.511
H21   -0.278  1.346   2.490   -0.362     -0.180     0.737
H22   -2.300  -0.030  2.568   -0.706     0.545      2.042
H23   -1.448  -1.425  0.100   -0.631     0.231      0.634
H24   -3.626  0.405   0.407   2.098      -2.582     -2.963
H25   1.964   0.757   1.917   1.301      0.860      -1.754
H26   3.756   0.973   0.190   -2.606     -0.908     -1.573

# CN(C[S@](C)=O)C(=O)CCC(=O)O

Energy above the relaxed shape: 4.975 eV

atom  x (Å)   y (Å)   z (Å)   Fx (eV/Å)  Fy (eV/Å)  Fz (eV/Å)
C1    -0.632  0.080   -2.027  15.907     -1.542     -5.218
N2    0.067   -0.256  -0.829  -1.957     2.397      4.883
C3    1.180   -1.019  -0.640  1.843      -2.967     -4.877
S4    0.635   -2.778  -0.797  1.135      -0.170     3.126
C5    2.357   -3.414  -0.650  0.642      -0.407     -3.092
O6    0.119   -3.005  -2.139  0.154      0.036      -1.432
C7    -0.406  0.191   0.410   -0.043     -0.250     3.410
O8    0.116   -0.110  1.564   -1.410     0.802      -4.565
C9    -1.673  1.157   0.459   9.314      1.121      -4.650
C10   -1.737  1.792   1.667   -3.987     5.941      4.837
C11   -0.754  2.933   1.950   2.150      -3.028     2.217
O12   0.188   3.273   1.265   -1.501     0.547      -0.167
O13   -0.706  3.164   3.349   2.755      3.364      -2.750
H14   -0.273  -0.827  -2.735  -1.700     2.322      1.069
H15   -0.114  1.077   -2.414  -1.473     -1.841     0.299
H16   -1.488  0.169   -1.839  -12.642    1.063      1.990
H17   1.908   -0.995  -1.515  -0.815     0.487      0.740
H18   1.727   -0.884  0.226   0.542      0.434      1.940
H19   2.955   -3.262  0.235   -0.544     0.185      0.610
H20   2.974   -2.969  -1.527  -1.076     -0.580     1.247
H21   2.258   -4.491  -0.897  0.171      0.549      0.388
H22   -2.429  0.749   0.086   -6.662     -3.928     -2.244
H23   -1.419  1.849   -0.462  -0.334     -0.391     1.979
H24   -1.935  1.242   2.580   0.915      -0.573     -0.057
H25   -2.766  2.408   1.753   1.651      -1.000     -0.617
H26   0.133   3.874   3.274   -3.033     -2.571     0.937